# Calculated geometry (gas phase, Å, at the energy minimum)

39
C15H20N2O2
C -3.539 -0.444 1.239
C -3.091 -0.928 2.458
O -2.081 -1.878 4.909
C 3.402 1.634 -0.223
C -1.726 -0.982 2.735
C -0.786 -0.559 1.780
H -0.228 -1.467 4.280
C -0.287 0.418 -0.510
H -3.780 -1.268 3.218
C 0.700 -0.613 2.057
H -0.716 1.291 -0.997
H 2.449 -0.422 1.058
H -0.636 -1.421 -4.618
H 0.966 -1.572 2.499
N 1.466 -0.458 0.827
C -0.668 -1.769 -3.590
H 0.429 -1.393 -1.306
C -2.617 -0.006 0.298
C -1.308 -1.479 4.065
C 1.071 0.746 0.099
H 3.850 0.880 0.425
H 3.189 2.515 0.386
H -1.528 -2.428 -3.483
H 2.378 0.260 -1.511
H 0.948 0.169 2.791
H 2.418 2.559 -2.529
H -4.597 -0.398 1.024
C -1.246 -0.058 0.560
C 2.135 1.148 -0.922
O -1.641 0.322 -2.958
C -0.864 -0.580 -2.683
H 4.157 1.911 -0.958
N -0.129 -0.590 -1.544
C 1.620 2.231 -1.864
H 0.924 1.597 0.787
H 1.281 3.103 -1.299
H 0.236 -2.331 -3.362
H 0.792 1.883 -2.480
H -2.944 0.377 -0.661
SMILES: CC(=O)N[C@H]1c2cccc(C=O)c2CN[C@H]1C(C)C

39
C15H20N2O2
H -0.683 4.176 -1.652
N -0.667 -0.441 -1.678
H 1.901 -3.517 -1.743
N 0.255 2.015 -0.731
H -1.267 -2.225 -0.651
C -1.953 -0.401 3.022
C 1.458 -1.585 -0.877
H 3.449 -2.246 -0.355
C 0.690 0.752 -0.157
H 1.677 0.934 0.263
H -0.501 1.956 -1.393
H 3.418 -0.827 -1.400
H 1.266 0.149 -2.117
C 0.032 4.424 -0.871
C -0.915 0.486 3.271
H -3.858 -2.012 2.533
H -2.526 -1.069 -0.986
H 3.048 -0.674 0.318
H 0.983 -2.000 0.016
H 0.834 5.023 -1.297
H 0.327 -2.891 -2.212
C -3.254 -1.900 1.614
H -0.769 0.897 4.259
C 0.638 3.208 -0.216
C 2.925 -1.312 -0.555
C 1.358 -2.609 -2.002
H 1.795 -2.210 -2.921
C -1.293 -0.577 0.686
O -3.529 -2.542 0.623
H -0.458 5.021 -0.106
C -2.142 -0.941 1.751
H -0.730 -0.916 -2.568
H -2.627 -0.692 3.818
C -0.248 0.312 0.948
O 1.434 3.303 0.706
C -0.065 0.835 2.232
C -1.481 -1.149 -0.695
H 0.747 1.531 2.392
C 0.730 -0.289 -1.270
SMILES: CC(=O)N[C@H]1c2cccc(C=O)c2CN[C@@H]1C(C)C

35
C17H15NO2
C 4.246 1.152 1.338
H 5.122 1.072 0.710
C -4.887 -1.539 -1.906
H -1.920 1.928 -0.942
C 4.386 1.282 2.717
C 0.792 -0.959 -1.582
C -1.494 -0.069 -1.637
H -5.815 -2.034 -2.120
C -2.879 -0.615 -1.759
H 5.370 1.303 3.162
C 1.678 -2.018 -0.975
H -0.826 -1.837 -0.703
H -3.481 -1.926 -3.514
C -3.706 -1.456 -2.574
H 2.860 1.026 -0.310
C 1.989 1.361 2.953
C -0.492 1.130 0.350
O -4.858 -0.823 -0.734
C 3.256 1.388 3.521
O 1.238 -0.030 -2.231
H -1.118 0.450 -2.515
C 0.552 1.186 0.956
H -3.533 1.418 0.662
C 2.983 1.127 0.761
H 2.058 -1.640 -0.026
H 2.523 -2.190 -1.636
H 1.152 -2.953 -0.796
H -2.695 -0.023 1.237
C -1.690 0.977 -0.458
C -2.957 0.550 0.347
C 1.844 1.230 1.569
H 1.107 1.442 3.573
H 3.361 1.490 4.592
C -3.623 -0.282 -0.685
N -0.542 -1.117 -1.344
SMILES: CC(=O)N[C@H]1c2ccoc2C[C@H]1C#Cc1ccccc1

35
C17H15NO2
C 2.597 -1.089 -3.761
H 0.242 -2.274 -5.891
H -2.731 -0.660 5.798
H 3.047 3.057 1.468
O -3.118 -0.842 3.769
H 1.434 3.787 1.609
C -1.140 0.051 4.401
H -0.346 0.404 5.035
C 1.784 -0.753 -2.687
O 2.099 0.734 0.594
H 2.197 -0.330 -1.780
H -1.216 -1.675 -3.984
H -2.535 -1.783 0.948
C -0.431 0.277 1.724
C -2.681 -0.737 1.223
C -2.317 -0.483 4.824
N 0.270 1.536 1.669
C 2.046 -1.636 -4.916
H 2.115 3.401 0.017
H -1.968 1.164 0.518
H 0.324 -0.492 1.560
H -0.195 2.358 2.013
C 0.673 -1.848 -4.996
C 2.042 3.076 1.053
H -3.668 -0.428 0.882
C -0.412 -0.608 -1.646
C -1.006 -0.277 -0.647
C 0.402 -0.964 -2.767
H 2.683 -1.897 -5.749
C -1.222 0.039 2.971
C -1.554 0.158 0.628
C 1.489 1.673 1.074
H 3.663 -0.925 -3.695
C -0.149 -1.514 -3.928
C -2.418 -0.503 2.666
SMILES: CC(=O)N[C@H]1c2ccoc2C[C@@H]1C#Cc1ccccc1

27
C8H11BN4O3
N 0.791 1.206 0.226
C -0.516 0.711 -0.151
C -1.252 -1.528 -2.928
H 0.973 -3.064 1.195
N 0.325 -0.006 -3.679
H -1.833 -2.397 -3.205
C -1.280 -0.949 -1.683
H -2.045 -2.306 -0.185
C 2.379 2.409 1.611
H 0.378 -0.187 2.777
O 0.617 -1.076 2.479
C -1.981 -1.240 -0.391
C 1.036 1.756 1.435
H 1.429 1.378 -0.536
N 0.346 0.609 -2.491
H 2.965 2.430 0.695
O 0.221 1.689 2.351
H -1.229 1.543 -0.137
H 2.927 1.866 2.377
C -0.447 0.146 -1.542
H -1.742 -0.075 1.452
O 0.294 -2.585 0.714
B -0.008 -1.401 1.322
H 2.223 3.424 1.968
N -0.457 -1.038 -3.899
C -1.118 -0.477 0.654
H -2.997 -0.840 -0.429
SMILES: CC(=O)N[C@H]1c2nnncc2C[C@H]1B(O)O